Calculated conformers (gas phase, atoms numbered as in the SMILES, hydrogens last, ±0.4 kJ/mol)

Cl/C=C/C=C\C=C\[C@@H]1CO1:

conformer	shape	energy above the lowest (kJ/mol)
1	C2-C3-C4-C5 179°; C4-C5-C6-C7 -179°; C6-C7-C8-C9 -151°	0.00
2	C2-C3-C4-C5 180°; C4-C5-C6-C7 -180°; C6-C7-C8-C9 68°	1.73
3	C2-C3-C4-C5 42°; C4-C5-C6-C7 -174°; C6-C7-C8-C9 -152°	12.66
4	C2-C3-C4-C5 41°; C4-C5-C6-C7 -174°; C6-C7-C8-C9 66°	14.97
5	C2-C3-C4-C5 -175°; C4-C5-C6-C7 42°; C6-C7-C8-C9 -39°	23.05

Cl\C=C/C=C/C=C/[C@@H]1CO1:

conformer	shape	energy above the lowest (kJ/mol)
1	C2-C3-C4-C5 -180°; C4-C5-C6-C7 -180°; C6-C7-C8-C9 -151°	0.00
2	C2-C3-C4-C5 180°; C4-C5-C6-C7 180°; C6-C7-C8-C9 68°	2.55
3	C2-C3-C4-C5 179°; C4-C5-C6-C7 11°; C6-C7-C8-C9 -152°	13.56
4	C2-C3-C4-C5 -179°; C4-C5-C6-C7 -18°; C6-C7-C8-C9 69°	15.69
5	C2-C3-C4-C5 8°; C4-C5-C6-C7 -180°; C6-C7-C8-C9 68°	17.38

Cl/C=C/C=C/C=C/c1ccccc1:

conformer	shape	energy above the lowest (kJ/mol)
1	C2-C3-C4-C5 180°; C4-C5-C6-C7 180°; C6-C7-C8-C9 0°	0.00
2	C2-C3-C4-C5 32°; C4-C5-C6-C7 -179°; C6-C7-C8-C9 -178°	13.17
3	C2-C3-C4-C5 -180°; C4-C5-C6-C7 26°; C6-C7-C8-C9 13°	13.84
4	C2-C3-C4-C5 33°; C4-C5-C6-C7 30°; C6-C7-C8-C9 -166°	26.14

Cl/C=C/C=C\C=C/c1ccccc1:

conformer	shape	energy above the lowest (kJ/mol)
1	C2-C3-C4-C5 -179°; C4-C5-C6-C7 -172°; C6-C7-C8-C9 39°	0.00
2	C2-C3-C4-C5 -36°; C4-C5-C6-C7 168°; C6-C7-C8-C9 146°	10.20
3	C2-C3-C4-C5 172°; C4-C5-C6-C7 -49°; C6-C7-C8-C9 144°	11.18

Cl/C=C/C=C/C=C/c1ccncc1:

conformer	shape	energy above the lowest (kJ/mol)
1	C2-C3-C4-C5 180°; C4-C5-C6-C7 -180°; C6-C7-C8-C9 178°	0.00
2	C2-C3-C4-C5 30°; C4-C5-C6-C7 -180°; C6-C7-C8-C9 1°	13.20
3	C2-C3-C4-C5 -179°; C4-C5-C6-C7 26°; C6-C7-C8-C9 10°	13.82
4	C2-C3-C4-C5 34°; C4-C5-C6-C7 30°; C6-C7-C8-C9 10°	26.28

Cl/C=C/C=C/C=C\c1ccncc1:

conformer	shape	energy above the lowest (kJ/mol)
1	C2-C3-C4-C5 180°; C4-C5-C6-C7 -177°; C6-C7-C8-C9 40°	0.00
2	C2-C3-C4-C5 28°; C4-C5-C6-C7 -177°; C6-C7-C8-C9 41°	12.77
3	C2-C3-C4-C5 177°; C4-C5-C6-C7 36°; C6-C7-C8-C9 45°	15.87
4	C2-C3-C4-C5 35°; C4-C5-C6-C7 39°; C6-C7-C8-C9 44°	29.28
5	C2-C3-C4-C5 34°; C4-C5-C6-C7 -40°; C6-C7-C8-C9 138°	31.09